Computed electron affinities of radicals (gas phase, 298.15 K, ±0.5 kcal/mol)

{"radical": "[C]#CC(C)(C)CC=C", "anion": "[C-]#CC(C)(C)CC=C", "electron_affinity_kcal_per_mol": 69.8}